## Conformers (computed, isolated molecules, atoms numbered as in the SMILES, hydrogens last, machine-learned potential, ±0.4 kJ/mol)

### CC(C)/C=C/C[C@H]1CO1

conformer: shape, relative energy (kJ/mol)
1: C1-C2-C4-C5 118°; C4-C5-C6-C7 -120°; C5-C6-C7-C8 -144°, 0.0
2: C1-C2-C4-C5 -123°; C4-C5-C6-C7 -118°; C5-C6-C7-C8 -144°, 1.1
3: C1-C2-C4-C5 -3°; C4-C5-C6-C7 -121°; C5-C6-C7-C8 -143°, 1.2
4: C1-C2-C4-C5 -121°; C4-C5-C6-C7 117°; C5-C6-C7-C8 90°, 1.7
5: C1-C2-C4-C5 -122°; C4-C5-C6-C7 123°; C5-C6-C7-C8 -27°, 1.7

### SC#CCc1ccco1

1: C3-C4-C5-C6 117°, 0.0
2: C3-C4-C5-C6 -114°, 0.3

### C#C[C@]12NCC[C@H]1COC[C@@H]2C

1: differs in other angles, 0.0
2: differs in other angles, 4.2
3: differs in other angles, 8.0

### C#C[C@]12NCC[C@@H]1COC[C@H]2C

1: C2 on C3 axial; N4 on C3 equatorial; C6 on C7 equatorial; C12 on C11 axial, 0.0
2: differs in other angles, 13.1
3: differs in other angles, 21.0